Distorted molecules, calculated positions (Å), displacements from the relaxed shape (Å), forces (meV/Å, ±9) and work on the way back, half of force times distance (meV). Atoms in the order of the SMILES, hydrogens last

# CC(=O)NCCOC=O

atom x y z dx dy dz Fx Fy Fz work
C1 -0.110 -1.691 -2.195 -0.063 0.002 0.071 4303 57 -3032 243
C2 0.728 -1.357 -0.947 0.017 0.031 0.053 -2356 -3400 -5641 222
O3 1.564 -2.084 -0.556 -0.029 0.032 0.017 3098 -2562 1839 70
N4 0.375 -0.282 -0.428 0.023 -0.030 -0.075 -249 4058 6022 290
C5 0.908 0.072 0.915 -0.103 -0.041 0.034 3412 5760 -9185 450
C6 0.367 1.295 1.432 -0.074 -0.087 -0.031 4190 4329 3092 391
O7 -0.861 1.251 2.034 0.021 0.064 0.025 -2581 -854 -755 64
C8 -1.911 1.364 1.170 -0.002 -0.035 -0.020 -1909 1733 753 36
O9 -2.040 1.639 0.004 -0.199 -0.036 -0.017 2455 -736 -710 225
H10 0.649 -1.885 -3.142 -0.017 -0.099 -0.059 -1174 910 2280 102
H11 -0.461 -2.671 -2.237 0.080 -0.016 -0.090 -1430 -1331 776 81
H12 -0.714 -0.910 -2.573 0.073 0.026 -0.059 -1148 489 32 36
H13 -0.269 0.345 -0.763 0.109 0.007 -0.052 -1853 1154 -1223 65
H14 0.966 -0.574 1.572 0.038 0.126 -0.030 -198 -6987 5815 531
H15 2.040 0.272 0.635 -0.038 0.004 -0.067 -1880 -93 1014 -2
H16 1.241 1.599 2.374 0.200 -0.094 0.062 -2791 -801 -2434 317
H17 0.392 2.227 0.832 -0.013 0.044 0.107 267 -919 -343 40
H18 -2.866 1.473 1.647 -0.021 0.186 -0.095 -157 -807 1698 154

Sum of the work: 3318 meV. Energy above the relaxed shape: 3406 meV

# C=C/C=C/CC

atom x y z dx dy dz Fx Fy Fz work
C1 2.402 -2.089 -1.001 -0.015 -0.020 -0.083 -3525 19 2997 98
C2 1.854 -0.887 -0.699 -0.021 -0.022 -0.001 1717 -354 -1967 13
C3 0.641 -0.686 0.004 -0.008 -0.031 -0.047 1059 -2546 -35 -36
C4 0.198 0.491 0.234 0.095 -0.058 -0.031 -2614 5035 -253 266
C5 -1.096 0.807 0.878 0.075 0.021 -0.130 -1668 -1135 5307 419
C6 -2.233 1.454 0.141 0.005 0.022 0.014 2255 -2608 -3124 45
H7 3.302 -2.216 -1.419 -0.027 -0.033 0.064 3039 -151 -1857 98
H8 1.978 -3.010 -0.534 0.027 -0.044 0.000 155 823 -544 16
H9 2.301 0.033 -1.150 -0.060 0.013 -0.054 -222 -815 559 14
H10 0.115 -1.525 0.410 -0.046 0.014 -0.042 -174 -510 115 2
H11 0.595 1.429 -0.209 -0.003 0.004 -0.064 544 -926 182 8
H12 -1.553 -0.124 1.407 -0.014 0.036 -0.002 920 938 -1160 -12
H13 -0.973 1.431 1.869 0.004 -0.008 0.006 415 -686 -1820 2
H14 -3.102 1.586 0.635 0.048 -0.037 -0.056 -2514 305 2218 128
H15 -1.924 2.363 -0.242 -0.038 -0.018 0.034 495 1964 -973 44
H16 -2.483 0.784 -0.719 0.001 0.000 -0.005 117 648 356 1

Sum of the work: 1107 meV. Energy above the relaxed shape: 1104 meV

# C=C/C=C(/C(N)=O)C(=O)OC

atom x y z dx dy dz Fx Fy Fz work
C1 1.276 2.528 1.818 -0.020 0.018 -0.089 -163 3410 6062 237
C2 1.043 1.523 1.069 0.034 -0.016 0.042 -1256 -1977 -3262 74
C3 -0.230 0.841 1.169 -0.019 0.070 0.010 -50 -1797 -1129 68
C4 -0.700 -0.188 0.389 -0.016 0.060 -0.021 -1201 -1146 1999 46
C5 -2.011 -0.922 0.937 -0.031 -0.063 0.038 2479 5953 323 220
N6 -2.413 -1.927 0.296 -0.021 0.059 0.015 -21 -6027 -3364 203
O7 -2.643 -0.287 1.741 -0.028 0.042 -0.054 -895 173 1826 33
C8 -0.065 -0.820 -0.729 -0.063 -0.017 0.057 2640 240 -3093 173
O9 -0.142 -1.974 -1.188 -0.037 -0.025 -0.016 -244 2125 1276 32
O10 0.762 0.135 -1.395 0.012 0.040 0.036 -723 -2698 -812 73
C11 1.415 -0.454 -2.614 -0.022 -0.033 -0.034 1882 1551 2526 89
H12 0.596 2.706 2.784 -0.025 -0.036 0.063 1296 -192 -2348 87
H13 2.191 3.114 1.857 -0.012 0.024 0.030 -198 -93 -469 7
H14 1.665 1.378 0.198 -0.021 0.053 -0.018 29 -484 122 14
H15 -0.897 1.059 1.987 -0.058 0.041 -0.021 -23 237 289 -2
H16 -3.202 -2.460 0.677 0.015 -0.035 0.029 579 491 -423 10
H17 -1.692 -2.396 -0.365 0.086 0.073 -0.014 -1756 832 1454 55
H18 0.758 -0.746 -3.348 0.035 0.033 -0.033 -1930 -991 -1140 31
H19 1.944 0.405 -3.038 -0.063 -0.009 -0.067 194 -236 355 17
H20 2.117 -1.268 -2.326 0.022 -0.031 -0.035 -637 631 -192 13

Sum of the work: 1482 meV. Energy above the relaxed shape: 1507 meV

# S/C=C(\Cc1ccccc1)C1CC1

atom x y z dx dy dz Fx Fy Fz work
S1 2.776 1.807 -1.365 -0.038 0.004 0.001 662 111 -335 13
C2 1.414 0.911 -1.984 0.006 -0.020 -0.008 -110 46 -397 -1
C3 0.223 0.888 -1.378 -0.012 0.011 -0.041 492 -380 598 17
C4 -0.052 1.593 -0.062 -0.026 -0.017 -0.015 476 2133 -54 24
C5 -0.068 0.731 1.160 -0.003 0.056 0.020 -1058 -1896 168 50
C6 -1.274 0.468 1.846 -0.031 0.012 0.000 2744 -1622 659 52
C7 -1.314 -0.502 2.899 -0.036 -0.069 -0.017 2188 2116 -2072 95
C8 -0.137 -1.082 3.274 -0.008 0.035 -0.017 2951 -2316 735 59
C9 1.150 -0.910 2.562 0.093 -0.007 -0.030 -6561 2025 -403 306
C10 1.065 -0.061 1.466 -0.023 -0.047 -0.059 1012 581 1108 58
C11 -0.864 0.067 -1.915 0.031 0.005 -0.060 -1858 902 620 45
C12 -0.725 -1.148 -2.729 -0.039 -0.008 0.001 3109 -1194 -3061 57
C13 -1.125 -1.339 -1.380 0.009 -0.014 -0.073 -678 -195 3852 142
H14 3.496 1.750 -2.509 -0.010 -0.018 -0.001 -185 52 416 0
H15 1.575 0.383 -2.926 0.017 -0.012 -0.024 -88 145 373 6
H16 -1.027 2.140 -0.118 -0.041 0.014 0.003 638 -445 -93 16
H17 0.731 2.413 0.103 -0.006 0.039 -0.006 -928 -974 -365 15
H18 -2.148 0.922 1.549 -0.005 -0.060 -0.005 -1761 1120 -577 28
H19 -2.189 -0.584 3.422 0.014 0.009 -0.031 -1967 -652 1241 36
H20 -0.062 -1.854 4.105 0.091 -0.044 -0.016 -532 1237 -927 44
H21 1.951 -1.402 2.924 -0.006 0.026 0.044 2668 -1390 694 11
H22 2.003 0.153 0.993 -0.007 0.011 0.013 227 108 -736 5
H23 -1.780 0.681 -2.036 0.015 0.049 0.014 481 -622 -195 13
H24 -1.461 -1.329 -3.529 -0.058 -0.014 -0.012 675 35 447 23
H25 0.368 -1.496 -2.926 0.041 -0.071 0.043 -2141 730 -150 73
H26 -0.482 -1.657 -0.515 -0.075 0.042 0.087 -202 139 -1447 52
H27 -2.141 -1.632 -1.172 0.012 -0.002 -0.049 -252 205 -97 -1

Sum of the work: 1238 meV. Energy above the relaxed shape: 1240 meV